# Bonds broken and formed, computed (isolated molecules, 298.15 K, bond dissociation enthalpies in kJ/mol, machine-learned potential, ±2 kJ/mol)

COc1cocc1CO + F (hydrogen fluoride) -> OCF + COc1ccoc1: ΔH 28.4 kJ/mol
  broken: C-C in COc1cocc1CO 452.4, F-H in F (hydrogen fluoride) 570.3
  formed: C-F in OCF 487.8, C-H in COc1ccoc1 506.5